Calculated conformers (gas phase, atoms numbered as in the SMILES, hydrogens last, machine-learned potential, ±0.1 kcal/mol)

FC(F)(F)OCC(=S)OCBr

conformer: shape | relative energy (kcal/mol)
- 1: F1-C2-O5-C6 -57°; C2-O5-C6-C7 84°; O5-C6-C7-S8 -152°; C6-C7-O9-C10 177°; C7-O9-C10-Br11 -84° | 0.00
- 2: F1-C2-O5-C6 -56°; C2-O5-C6-C7 85°; O5-C6-C7-S8 -154°; C6-C7-O9-C10 179°; C7-O9-C10-Br11 82° | 0.32
- 3: F1-C2-O5-C6 -62°; C2-O5-C6-C7 167°; O5-C6-C7-S8 136°; C6-C7-O9-C10 -177°; C7-O9-C10-Br11 83° | 0.62
- 4: F1-C2-O5-C6 -64°; C2-O5-C6-C7 161°; O5-C6-C7-S8 139°; C6-C7-O9-C10 180°; C7-O9-C10-Br11 -82° | 1.03
- 5: F1-C2-O5-C6 178°; C2-O5-C6-C7 -83°; O5-C6-C7-S8 152°; C6-C7-O9-C10 -179°; C7-O9-C10-Br11 -178° | 1.58

15
FC(F)(F)OCC(=S)OCBr conformer 1, 0.00 kcal/mol
F 2.13 0.17 0.05
C 2.02 -1.11 -0.33
F 2.70 -1.28 -1.44
F 2.59 -1.84 0.63
O 0.75 -1.47 -0.56
C -0.14 -1.28 0.54
C -0.68 0.13 0.65
S -1.12 0.79 2.06
O -0.81 0.66 -0.57
C -1.37 1.95 -0.68
Br -3.30 1.88 -0.69
H 0.33 -1.55 1.49
H -0.97 -1.95 0.36
H -1.08 2.58 0.15
H -1.06 2.33 -1.65

15
FC(F)(F)OCC(=S)OCBr conformer 2, 0.32 kcal/mol
F 0.02 -2.01 0.15
C -0.73 -1.91 -0.95
F -0.17 -2.61 -1.91
F -1.91 -2.47 -0.65
O -0.86 -0.64 -1.37
C -1.37 0.26 -0.40
C -0.32 0.83 0.53
S -0.67 1.35 2.02
O 0.86 0.90 -0.10
C 1.96 1.42 0.61
Br 2.78 0.07 1.73
H -1.80 1.08 -0.97
H -2.16 -0.20 0.20
H 2.70 1.69 -0.14
H 1.67 2.24 1.25

15
FC(F)(F)OCC(=S)OCBr conformer 3, 0.62 kcal/mol
F 1.43 2.34 1.28
C 1.52 2.16 -0.04
F 1.14 3.27 -0.64
F 2.81 1.95 -0.31
O 0.74 1.16 -0.47
C 1.06 -0.12 0.08
C -0.06 -1.07 -0.24
S 0.18 -2.58 -0.77
O -1.23 -0.49 0.05
C -2.41 -1.25 -0.10
Br -2.74 -2.36 1.45
H 1.16 -0.05 1.16
H 1.98 -0.50 -0.35
H -3.22 -0.54 -0.16
H -2.35 -1.91 -0.96

15
FC(F)(F)OCC(=S)OCBr conformer 4, 1.03 kcal/mol
F -0.51 2.84 -0.77
C -1.15 2.30 0.27
F -0.93 3.05 1.33
F -2.46 2.36 -0.02
O -0.74 1.06 0.54
C -1.01 0.11 -0.49
C -0.11 -1.09 -0.29
S -0.63 -2.61 -0.49
O 1.13 -0.69 -0.01
C 2.12 -1.66 0.21
Br 2.05 -2.33 2.02
H -2.04 -0.21 -0.46
H -0.78 0.55 -1.47
H 1.99 -2.51 -0.45
H 3.07 -1.16 0.09

FC(F)(F)OCC(=S)OCCCl

- 1: F1-C2-O5-C6 -64°; C2-O5-C6-C7 -85°; O5-C6-C7-S8 153°; C6-C7-O9-C10 -179°; C7-O9-C10-C11 178° | 0.00
- 2: F1-C2-O5-C6 -65°; C2-O5-C6-C7 -86°; O5-C6-C7-S8 158°; C6-C7-O9-C10 179°; C7-O9-C10-C11 -177° | 0.17
- 3: F1-C2-O5-C6 56°; C2-O5-C6-C7 -84°; O5-C6-C7-S8 153°; C6-C7-O9-C10 -178°; C7-O9-C10-C11 83° | 0.36
- 4: F1-C2-O5-C6 -55°; C2-O5-C6-C7 85°; O5-C6-C7-S8 -156°; C6-C7-O9-C10 -180°; C7-O9-C10-C11 -86° | 0.38
- 5: F1-C2-O5-C6 54°; C2-O5-C6-C7 -84°; O5-C6-C7-S8 153°; C6-C7-O9-C10 -180°; C7-O9-C10-C11 -83° | 0.50

18
FC(F)(F)OCC(=S)OCCCl conformer 1, 0.00 kcal/mol
F -2.25 2.66 1.39
C -1.90 1.37 1.31
F -2.18 0.98 0.06
F -2.67 0.69 2.14
O -0.62 1.16 1.64
C 0.33 1.76 0.77
C 0.65 0.93 -0.45
S 1.16 1.60 -1.84
O 0.53 -0.36 -0.19
C 0.82 -1.29 -1.24
C 0.64 -2.67 -0.67
Cl 1.88 -3.03 0.56
H 0.00 2.75 0.45
H 1.24 1.86 1.36
H 0.12 -1.12 -2.06
H 1.83 -1.12 -1.59
H -0.33 -2.77 -0.19
H 0.74 -3.40 -1.46

18
FC(F)(F)OCC(=S)OCCCl conformer 2, 0.17 kcal/mol
F -2.51 2.58 0.79
C -1.42 2.19 0.14
F -0.48 1.96 1.06
F -1.02 3.18 -0.63
O -1.65 1.12 -0.64
C -1.99 -0.07 0.07
C -0.78 -0.87 0.52
S -0.88 -1.93 1.75
O 0.26 -0.63 -0.24
C 1.49 -1.31 0.07
C 2.52 -0.81 -0.90
Cl 2.90 0.90 -0.63
H -2.55 -0.68 -0.64
H -2.62 0.14 0.93
H 1.34 -2.38 -0.05
H 1.76 -1.10 1.10
H 3.45 -1.37 -0.77
H 2.18 -0.91 -1.93

18
FC(F)(F)OCC(=S)OCCCl conformer 3, 0.36 kcal/mol
F 1.05 -0.69 2.34
C 0.24 -1.76 2.31
F -0.55 -1.72 3.37
F 1.03 -2.84 2.42
O -0.52 -1.80 1.21
C 0.19 -1.77 -0.02
C 0.56 -0.37 -0.48
S 1.86 -0.11 -1.42
O -0.34 0.50 -0.07
C -0.19 1.88 -0.45
C -0.73 2.14 -1.83
Cl -2.48 1.80 -1.92
H -0.48 -2.20 -0.75
H 1.10 -2.37 0.03
H -0.76 2.43 0.30
H 0.86 2.15 -0.41
H -0.24 1.53 -2.57
H -0.59 3.19 -2.07

18
FC(F)(F)OCC(=S)OCCCl conformer 4, 0.38 kcal/mol
F -1.97 1.25 1.22
C -1.08 1.75 2.08
F -1.50 1.41 3.30
F -1.08 3.07 1.98
O 0.17 1.32 1.84
C 0.31 -0.10 1.80
C -0.00 -0.72 0.46
S -0.46 -2.27 0.33
O 0.21 0.15 -0.52
C -0.04 -0.26 -1.88
C 1.19 -0.95 -2.43
Cl 0.88 -1.36 -4.14
H -0.29 -0.58 2.57
H 1.36 -0.28 2.02
H -0.90 -0.93 -1.90
H -0.25 0.66 -2.42
H 1.40 -1.87 -1.90
H 2.05 -0.29 -2.40

FC(F)(F)OCC(=S)OCc1ccccc1

- 1: F1-C2-O5-C6 56°; C2-O5-C6-C7 -84°; O5-C6-C7-S8 158°; C6-C7-O9-C10 179°; C7-O9-C10-C11 -175° | 0.00
- 2: F1-C2-O5-C6 -176°; C2-O5-C6-C7 86°; O5-C6-C7-S8 -158°; C6-C7-O9-C10 -178°; C7-O9-C10-C11 82° | 0.10
- 3: F1-C2-O5-C6 55°; C2-O5-C6-C7 -85°; O5-C6-C7-S8 157°; C6-C7-O9-C10 -176°; C7-O9-C10-C11 83° | 0.28
- 4: F1-C2-O5-C6 56°; C2-O5-C6-C7 161°; O5-C6-C7-S8 140°; C6-C7-O9-C10 -180°; C7-O9-C10-C11 -177° | 0.90
- 5: F1-C2-O5-C6 59°; C2-O5-C6-C7 178°; O5-C6-C7-S8 130°; C6-C7-O9-C10 174°; C7-O9-C10-C11 -77° | 0.96

FC(F)(F)OCOC(=S)COc1ccccc1

- 1: F1-C2-O5-C6 58°; C2-O5-C6-O7 -89°; O5-C6-O7-C8 177°; C6-O7-C8-S9 4°; O7-C8-C10-O11 24° | 0.00
- 2: F1-C2-O5-C6 65°; C2-O5-C6-O7 91°; O5-C6-O7-C8 177°; C6-O7-C8-S9 2°; O7-C8-C10-O11 24° | 0.49
- 3: F1-C2-O5-C6 67°; C2-O5-C6-O7 92°; O5-C6-O7-C8 -178°; C6-O7-C8-S9 1°; O7-C8-C10-O11 -164° | 0.97
- 4: F1-C2-O5-C6 64°; C2-O5-C6-O7 -167°; O5-C6-O7-C8 81°; C6-O7-C8-S9 6°; O7-C8-C10-O11 22° | 2.13
- 5: F1-C2-O5-C6 175°; C2-O5-C6-O7 -92°; O5-C6-O7-C8 178°; C6-O7-C8-S9 2°; O7-C8-C10-O11 43° | 2.16

FC(F)(F)OCOC(=S)Cc1cccs1

- 1: F1-C2-O5-C6 -64°; C2-O5-C6-O7 -89°; O5-C6-O7-C8 -177°; C6-O7-C8-S9 3°; O7-C8-C10-C11 79° | 0.00
- 2: F1-C2-O5-C6 -62°; C2-O5-C6-O7 -85°; O5-C6-O7-C8 -82°; C6-O7-C8-S9 2°; O7-C8-C10-C11 73° | 0.04
- 3: F1-C2-O5-C6 61°; C2-O5-C6-O7 86°; O5-C6-O7-C8 81°; C6-O7-C8-S9 4°; O7-C8-C10-C11 82° | 0.06
- 4: F1-C2-O5-C6 60°; C2-O5-C6-O7 84°; O5-C6-O7-C8 80°; C6-O7-C8-S9 -1°; O7-C8-C10-C11 -74° | 0.09
- 5: F1-C2-O5-C6 55°; C2-O5-C6-O7 -91°; O5-C6-O7-C8 -177°; C6-O7-C8-S9 -2°; O7-C8-C10-C11 -75° | 0.15

FC(F)(F)c1ccc(CC(=S)OCC2CC2)cc1

- 1: F1-C2-C5-C6 94°; C7-C8-C9-C10 85°; C8-C9-C10-S11 102°; C9-C10-O12-C13 174°; C10-O12-C13-C14 -175° | 0.00
- 2: F1-C2-C5-C6 65°; C7-C8-C9-C10 83°; C8-C9-C10-S11 99°; C9-C10-O12-C13 174°; C10-O12-C13-C14 -176° | 0.01
- 3: F1-C2-C5-C6 56°; C7-C8-C9-C10 -92°; C8-C9-C10-S11 98°; C9-C10-O12-C13 175°; C10-O12-C13-C14 -175° | 0.04
- 4: F1-C2-C5-C6 180°; C7-C8-C9-C10 -93°; C8-C9-C10-S11 101°; C9-C10-O12-C13 176°; C10-O12-C13-C14 -178° | 0.25
- 5: F1-C2-C5-C6 -139°; C7-C8-C9-C10 90°; C8-C9-C10-S11 104°; C9-C10-O12-C13 171°; C10-O12-C13-C14 -77° | 0.26